## Effects of one substituent (computed, gas phase, 298.15 K, ±0.6 kcal/mol)

### Bond dissociation enthalpy

substituent: molecule; product; bond dissociation enthalpy (kcal/mol)
H: C=C(C)CC(C)=O; [CH2]C(=C)C + C[C]=O; 70.1
ethyl: C=C(C)CC(=O)CCC; [CH2]C(=C)C + CCC[C]=O; 70.6
2-hydroxyethyl: C=C(C)CC(=O)CCCO; [CH2]C(=C)C + O=[C]CCCO; 70.9
4-aminophenyl: C=C(C)CC(=O)Cc1ccc(N)cc1; [CH2]C(=C)C + Nc1ccc(C[C]=O)cc1; 71.4
4-cyanophenyl: C=C(C)CC(=O)Cc1ccc(C#N)cc1; [CH2]C(=C)C + N#Cc1ccc(C[C]=O)cc1; 72.1
trifluoromethoxy: C=C(C)CC(=O)COC(F)(F)F; [CH2]C(=C)C + O=[C]COC(F)(F)F; 72.5
hydroxy: C=C(C)CC(=O)CO; [CH2]C(=C)C + O=[C]CO; 73.2

dimethylamino: CC(C)N1CCC(N(C)C)CC1; CC(C)N1C[CH]C(N(C)C)CC1 + [H]; 98.7
tert-butyl: CC(C)N1CCC(C(C)(C)C)CC1; CC(C)N1C[CH]C(C(C)(C)C)CC1 + [H]; 100.0
mercapto: CC(C)N1CCC(S)CC1; CC(C)N1C[CH]C(S)CC1 + [H]; 100.2
carbamoyl: CC(C)N1CCC(C(N)=O)CC1; CC(C)N1C[CH]C(C(N)=O)CC1 + [H]; 100.3
carboxy: CC(C)N1CCC(C(=O)O)CC1; CC(C)N1C[CH]C(C(=O)O)CC1 + [H]; 100.3
H: CC(C)N1CCCCC1; CC(C)N1C[CH]CCC1 + [H]; 100.4
isopropyl: CC(C)C1CCN(C(C)C)CC1; CC(C)C1[CH]CN(C(C)C)CC1 + [H]; 100.5
methylsulfonyl: CC(C)N1CCC(S(C)(=O)=O)CC1; CC(C)N1C[CH]C(S(C)(=O)=O)CC1 + [H]; 100.5
phenyl: CC(C)N1CCC(c2ccccc2)CC1; CC(C)N1C[CH]C(c2ccccc2)CC1 + [H]; 100.5
aminomethyl: CC(C)N1CCC(CN)CC1; CC(C)N1C[CH]C(CN)CC1 + [H]; 100.6
methylthio: CSC1CCN(C(C)C)CC1; CSC1[CH]CN(C(C)C)CC1 + [H]; 100.6
methyl: CC1CCN(C(C)C)CC1; CC1[CH]CN(C(C)C)CC1 + [H]; 100.7
vinyl: C=CC1CCN(C(C)C)CC1; C=CC1[CH]CN(C(C)C)CC1 + [H]; 100.7
cyclopropyl: CC(C)N1CCC(C2CC2)CC1; CC(C)N1C[CH]C(C2CC2)CC1 + [H]; 100.7
hydroxymethyl: CC(C)N1CCC(CO)CC1; CC(C)N1C[CH]C(CO)CC1 + [H]; 100.7
acetyl: CC(=O)C1CCN(C(C)C)CC1; CC(=O)C1[CH]CN(C(C)C)CC1 + [H]; 100.7
formyl: CC(C)N1CCC(C=O)CC1; CC(C)N1C[CH]C(C=O)CC1 + [H]; 100.8
benzyl: CC(C)N1CCC(Cc2ccccc2)CC1; CC(C)N1C[CH]C(Cc2ccccc2)CC1 + [H]; 100.8
ethyl: CCC1CCN(C(C)C)CC1; CCC1[CH]CN(C(C)C)CC1 + [H]; 100.9
acetamido: CC(=O)NC1CCN(C(C)C)CC1; CC(=O)NC1[CH]CN(C(C)C)CC1 + [H]; 100.9
amino: CC(C)N1CCC(N)CC1; CC(C)N1C[CH]C(N)CC1 + [H]; 101.2
methoxycarbonyl: COC(=O)C1CCN(C(C)C)CC1; COC(=O)C1[CH]CN(C(C)C)CC1 + [H]; 101.3
acetoxy: CC(=O)OC1CCN(C(C)C)CC1; CC(=O)OC1[CH]CN(C(C)C)CC1 + [H]; 101.3
fluoro: CC(C)N1CCC(F)CC1; CC(C)N1C[CH]C(F)CC1 + [H]; 101.4
trifluoromethyl: CC(C)N1CCC(C(F)(F)F)CC1; CC(C)N1C[CH]C(C(F)(F)F)CC1 + [H]; 101.5
chloro: CC(C)N1CCC(Cl)CC1; CC(C)N1C[CH]C(Cl)CC1 + [H]; 101.6
ethynyl: C#CC1CCN(C(C)C)CC1; C#CC1[CH]CN(C(C)C)CC1 + [H]; 101.7
hydroxy: CC(C)N1CCC(O)CC1; CC(C)N1C[CH]C(O)CC1 + [H]; 101.8
cyano: CC(C)N1CCC(C#N)CC1; CC(C)N1C[CH]C(C#N)CC1 + [H]; 102.0

### Hydration of the carbonyl group with O

substituent: molecule; product; reaction enthalpy (kcal/mol)
methyl: CC(O)CC(=O)CN(C)C; CC(O)CC(O)(O)CN(C)C; -7.7
H: CN(C)CC(=O)CCO; CN(C)CC(O)(O)CCO; -7.7
aminomethyl: CN(C)CC(=O)CC(O)CN; CN(C)CC(O)(O)CC(O)CN; -7.5
hydroxy: CN(C)CC(=O)CC(O)O; CN(C)CC(O)(O)CC(O)O; -7.3
methylthio: CSC(O)CC(=O)CN(C)C; CSC(O)CC(O)(O)CN(C)C; -7.3
trifluoromethoxy: CN(C)CC(=O)CC(O)OC(F)(F)F; CN(C)CC(O)(O)CC(O)OC(F)(F)F; -6.6
4-chlorophenyl: CN(C)CC(=O)CC(O)c1ccc(Cl)cc1; CN(C)CC(O)(O)CC(O)c1ccc(Cl)cc1; -4.7